# Calculated isomers (gas phase, 298.15 K)

## C11H10N4O3 (±0.8 kcal/mol)

isomer	relative enthalpy (kcal/mol)
O=C(Nc1cc[nH]n1)Nc1ccccc1C(=O)O	0.0
COC(=O)c1cccc(NC(=O)c2ncn[nH]2)c1	9.9
CC(=O)Nc1cc(C)c2ncnnc2c1C(=O)O	12.1
COC(=O)c1cc(C(=O)Nc2ccccn2)n[nH]1	15.0
O=C(NCOC(=O)n1cnnc1)c1ccccc1	22.0
COC(=O)c1nccc2nncc(NC(C)=O)c12	38.8
O=CNCc1cc(OC(=O)n2cccc2)cnn1	47.4
NC(=O)[C@@H](Oc1ccccc1C=O)n1ccnn1	49.3
CCOc1ccc(C(=O)Oc2nccnn2)nc1	62.8
OCn1ncnc1OCc1cccc2oncc12	68.9
O=Cc1ccc(O[C@@H]2CNc3nonc3C2)nc1	84.0
O=[N+]([O-])c1ncc(Cc2cccc(/C=N/O)c2)[nH]1	121.9

## C12H19NO7S (±0.3 kcal/mol)

isomer	relative enthalpy (kcal/mol)
NS(=O)(=O)[C@@]12CCCC[C@@H]1[C@H](C(=O)OC(=O)O)C[C@H](O)C2	0.0
NS(=O)(=O)[C@@]12CCCC[C@@H]1[C@H](C(=O)OC(=O)O)C[C@@H](O)C2	1.3
NS(=O)(=O)[C@@]12CCCC[C@@H]1[C@@H](C(=O)OC(=O)O)C[C@H](O)C2	4.3
NS(=O)(=O)[C@@]12CCCC[C@@H]1[C@@H](C(=O)OC(=O)O)C[C@@H](O)C2	4.5

## C12H16ClN5O4S (±0.3 kcal/mol)

isomer	relative enthalpy (kcal/mol)
C=CCS(=O)(=O)C/C(Cl)=C\c1nc(NC(=O)CC)nn1C(N)=O	0.0
C=CCS(=O)(=O)C/C(Cl)=C/c1nc(NC(=O)CC)nn1C(N)=O	2.2

## C12H16O2 (±0.2 kcal/mol)

isomer	relative enthalpy (kcal/mol)
OCC[C@@H]1CCC=C[C@H]1c1ccco1	0.0
OCC[C@@H]1CCC=C[C@@H]1c1ccco1	0.9

## C7H6N2O3 (±0.2 kcal/mol)

isomer	relative enthalpy (kcal/mol)
O=[N+]([O-])c1cccc(/C=N/O)c1	0.0
O=[N+]([O-])c1cccc(/C=N\O)c1	2.3

## C7H7BrClNO2S (±0.6 kcal/mol)

isomer	relative enthalpy (kcal/mol)
O=S(=O)(NCBr)c1cccc(Cl)c1	0.0
O=S(=O)(NCCl)c1cccc(Br)c1	1.0

## C8H9ClFNO (±0.5 kcal/mol)

isomer	relative enthalpy (kcal/mol)
N[C@@](O)(F)Cc1ccc(Cl)cc1	0.0
N[C@@](O)(Cl)Cc1ccc(F)cc1	7.4

## C13H19F6O2PS (±0.3 kcal/mol)

isomer	relative enthalpy (kcal/mol)
CS[C@@]1(OC(F)(F)F)C[C@@H]2[C@@H](CC[C@@H]2P(C)C)[C@@H]1OC(F)(F)F	0.0
CS[C@@]1(OC(F)(F)F)C[C@@H]2[C@@H](CC[C@@H]2P(C)C)[C@H]1OC(F)(F)F	0.4
CS[C@@]1(OC(F)(F)F)C[C@H]2[C@@H](CC[C@@H]2P(C)C)[C@@H]1OC(F)(F)F	9.3
CS[C@@]1(OC(F)(F)F)C[C@@H]2[C@H](CC[C@@H]2P(C)C)[C@@H]1OC(F)(F)F	9.6